## Esterification with methanol with CO by substituent (calculated, gas phase, 298.15 K, machine-learned potential, ±0.8 kcal/mol)

substituent: molecule; product; reaction enthalpy (kcal/mol)
- cyano: CS(=O)(=O)C(CC#N)C(=O)O; COC(=O)C(CC#N)S(C)(=O)=O + O; -6.5
- methoxycarbonyl: COC(=O)CC(C(=O)O)S(C)(=O)=O; COC(=O)CC(C(=O)OC)S(C)(=O)=O + O; -6.1
- H: CC(C(=O)O)S(C)(=O)=O; COC(=O)C(C)S(C)(=O)=O + O; -5.9
- cyanomethyl: CS(=O)(=O)C(CCC#N)C(=O)O; COC(=O)C(CCC#N)S(C)(=O)=O + O; -5.9
- methylsulfonyl: CS(=O)(=O)CC(C(=O)O)S(C)(=O)=O; COC(=O)C(CS(C)(=O)=O)S(C)(=O)=O + O; -5.7
- 4-methylphenyl: Cc1ccc(CC(C(=O)O)S(C)(=O)=O)cc1; COC(=O)C(Cc1ccc(C)cc1)S(C)(=O)=O + O; -4.7